## Computed enthalpies of isomers (isolated molecules, 298.15 K, ±0.9 kJ/mol)

### C8H15NO2

isomer	enthalpy above the lowest of these (kJ/mol)
C=CO[C@@H](/C=C/CN)COC	0
C=CO[C@@H](/C=C\CN)COC	3

### C10H16O2Si

isomer	enthalpy above the lowest of these (kJ/mol)
C[Si](C)(C)CO/C=C/c1ccco1	0
C[Si](C)(C)CO/C=C\c1ccco1	1